Electron affinities of radicals, calculated (isolated molecules, 298.15 K, machine-learned potential, ±0.02 eV):

| radical | anion | electron affinity (eV) |
| --- | --- | --- |
| CN([CH]C(=O)O)[N+](=O)[O-] | CN([CH-]C(=O)O)[N+](=O)[O-] | 2.301 |
| CC(=O)[CH]N(C)[N+](=O)[O-] | CC(=O)[CH-]N(C)[N+](=O)[O-] | 2.327 |
| [CH2]C(=O)CN(C)[N+](=O)[O-] | [CH2-]C(=O)CN(C)[N+](=O)[O-] | 2.490 |
| O=CN(C[S])CCCl | O=CN(C[S-])CCCl | 2.858 |
| CN(CC([O])=O)[N+](=O)[O-] | CN(CC(=O)[O-])[N+](=O)[O-] | 4.134 |